Calculated electron affinities of radicals (gas phase, 298.15 K, machine-learned potential, ±0.5 kcal/mol)

| radical | anion | electron affinity (kcal/mol) |
| --- | --- | --- |
| [CH2]C(=O)CCOC(=O)O | [CH2-]C(=O)CCOC(=O)O | 50.0 |
| CC(=O)CCOC([O])=O | CC(=O)CCOC(=O)[O-] | 91.9 |